Calculated geometry and vibrations (isolated molecules, Å, at the energy minimum):

**COC(=O)/C=C\P, C4H7O2P**

14
COC(=O)/C=C\P C4H7O2P
C -1.0105 1.6096 1.9841
O -1.3252 0.6859 0.9369
C -0.2547 0.1404 0.3396
O 0.8873 0.3986 0.6486
C -0.6432 -0.8066 -0.7142
C 0.2743 -1.4339 -1.4639
P 2.0808 -1.3433 -1.2991
H -0.4668 1.1062 2.7793
H -0.4035 2.4246 1.5991
H -1.9643 1.9768 2.3438
H -1.6998 -0.9824 -0.8538
H -0.0858 -2.1468 -2.1962
H 2.3407 -1.6689 -2.6492
H 2.2708 0.0398 -1.4551

Harmonic vibrations (cm^-1): 59, 117, 147, 172, 253, 296, 360, 369, 519, 615, 680, 740, 820, 850, 890, 966, 993, 1047, 1119, 1186, 1186, 1219, 1263, 1402, 1480, 1497, 1508, 1639, 1758, 2408, 2460, 3066, 3148, 3162, 3182, 3204
Zero-point energy: 2.838 eV
Entropy at 298.15 K (vibrations below 60 cm^-1 counted as 60): 373.5 J/(mol K)
Rotational constants (GHz): 6.134, 1.136, 0.970

**C=Cc1cc(C(=O)O)no1, C6H5NO3**

15
C=Cc1cc(C(=O)O)no1 C6H5NO3
C 3.0473 0.6466 0.6369
C 1.7852 0.9746 0.9256
C 0.6284 0.3419 0.3251
C -0.7088 0.5369 0.4869
C -1.2853 -0.4072 -0.3924
C -2.7259 -0.6705 -0.6551
O -3.5995 -0.0654 -0.1026
O -2.9694 -1.6328 -1.5538
N -0.3775 -1.1076 -1.0263
O 0.8385 -0.6429 -0.5805
H 3.2768 -0.1286 -0.0796
H 3.8699 1.1528 1.1174
H 1.5618 1.7516 1.6431
H -1.2161 1.2355 1.1248
H -2.1255 -1.9850 -1.8694

Harmonic vibrations (cm^-1): 70, 83, 136, 169, 236, 295, 360, 485, 557, 569, 599, 632, 669, 748, 755, 789, 842, 959, 984, 1002, 1008, 1023, 1046, 1108, 1215, 1312, 1324, 1359, 1433, 1501, 1508, 1599, 1698, 1844, 3166, 3196, 3264, 3293, 3726
Zero-point energy: 2.887 eV
Entropy at 298.15 K (vibrations below 60 cm^-1 counted as 60): 386.5 J/(mol K)
Rotational constants (GHz): 4.646, 0.732, 0.632